# Reaction enthalpies from bond strengths, calculated (gas phase, 298.15 K, bond dissociation enthalpies in kJ/mol, ±2 kJ/mol)

COCC(O)C(C)=O + N (ammonia) → NO (hydroxylamine) + COCCC(C)=O; broken O-C in COCC(O)C(C)=O 376, N-H in N (ammonia) 449; formed O-N in NO (hydroxylamine) 266, C-H in COCCC(C)=O 389; ΔH 825 - 655 = 170 kJ/mol

C#CC1CCOC1=O + OO (hydrogen peroxide) → C#CO (hydroxyacetylene) + O=C1OCCC1O; broken C-C in C#CC1CCOC1=O 489, O-O in OO (hydrogen peroxide) 210; formed C-O in C#CO (hydroxyacetylene) 512, C-O in O=C1OCCC1O 377; ΔH 699 - 889 = -190 kJ/mol

O=S(=O)(CCl)NCF + N (ammonia) → NCF + NS(=O)(=O)CCl; broken C-N in O=S(=O)(CCl)NCF 406, N-H in N (ammonia) 449; formed C-N in NCF 401, N-H in NS(=O)(=O)CCl 450; ΔH 855 - 851 = 4 kJ/mol